Conformers of C=Cc1cc(C[C@]2(N)C[C@H](Cl)CC[C@H]3NC[C@H]3C2)ccc1CN (calculated, gas phase, atoms numbered as in the SMILES, hydrogens last, from a machine-learned potential, ±0.1 kcal/mol)

conformer: shape | energy above the lowest (kcal/mol)
1: C1-C2-C3-C4 -31°; C4-C5-C6-C7 84°; C5-C6-C7-N8 -61°; C6-C7-N8-H30 -56°; C20-C21-C22-N23 2° | 0.00
2: C1-C2-C3-C4 28°; C4-C5-C6-C7 -89°; C5-C6-C7-N8 -62°; C6-C7-N8-H30 59°; C20-C21-C22-N23 97° | 1.49
3: C1-C2-C3-C4 25°; C4-C5-C6-C7 -86°; C5-C6-C7-N8 58°; C6-C7-N8-H30 174°; C20-C21-C22-N23 89° | 2.62
4: C1-C2-C3-C4 32°; C4-C5-C6-C7 -92°; C5-C6-C7-N8 -62°; C6-C7-N8-H30 62°; C20-C21-C22-N23 108° | 2.96
5: C1-C2-C3-C4 29°; C4-C5-C6-C7 -94°; C5-C6-C7-N8 -62°; C6-C7-N8-H30 63°; C20-C21-C22-N23 87° | 5.05